Calculated bond lengths and angles (isolated molecules, atoms numbered as in the SMILES, hydrogens last):

O=C(CCc1ccccc1)NCCCO:

| bond | length (Å) |
| --- | --- |
| O1=C2 | 1.228 |
| C2-C3 | 1.511 |
| C3-C4 | 1.534 |
| C4-C5 | 1.504 |
| C5:C6 | 1.395 |
| C6:C7 | 1.391 |
| C7:C8 | 1.391 |
| C8:C9 | 1.391 |
| C9:C10 | 1.391 |
| C2-N11 | 1.347 |
| N11-C12 | 1.454 |
| C12-C13 | 1.523 |
| C13-C14 | 1.522 |
| C14-O15 | 1.411 |
| C10:C5 | 1.396 |

| angle | value (degrees) |
| --- | --- |
| O1-C2-C3 | 120.9 |
| O1-C2-N11 | 122.7 |
| C3-C2-N11 | 116.4 |
| C2-C3-C4 | 110.2 |
| C3-C4-C5 | 111.6 |
| C4-C5-C6 | 120.6 |
| C4-C5-C10 | 120.7 |
| C6-C5-C10 | 118.7 |
| C5-C6-C7 | 120.9 |
| C6-C7-C8 | 120.0 |
| C7-C8-C9 | 119.6 |
| C8-C9-C10 | 120.2 |
| C9-C10-C5 | 120.6 |
| C2-N11-C12 | 122.6 |

C[Si](C)(C)/C=C/[C@H]1C[C@H]1[C@H]1CO1:

| bond | length (Å) |
| --- | --- |
| C1-Si2 | 1.870 |
| Si2-C3 | 1.870 |
| Si2-C4 | 1.867 |
| Si2-C5 | 1.858 |
| C5=C6 | 1.342 |
| C6-C7 | 1.474 |
| C7-C8 | 1.514 |
| C8-C9 | 1.493 |
| C9-C10 | 1.490 |
| C10-C11 | 1.463 |
| C11-O12 | 1.431 |
| C9-C7 | 1.516 |
| O12-C10 | 1.429 |

| angle | value (degrees) |
| --- | --- |
| C1-Si2-C3 | 108.9 |
| C1-Si2-C4 | 109.8 |
| C1-Si2-C5 | 109.5 |
| C3-Si2-C4 | 109.7 |
| C3-Si2-C5 | 109.4 |
| C4-Si2-C5 | 109.5 |
| Si2-C5-C6 | 123.7 |
| C5-C6-C7 | 124.3 |
| C6-C7-C8 | 119.7 |
| C6-C7-C9 | 120.6 |
| C8-C7-C9 | 59.1 |
| C7-C8-C9 | 60.5 |
| C8-C9-C10 | 120.2 |
| C8-C9-C7 | 60.4 |

C[Si](C)(C)/C=C/[C@H]1C[C@@H]1[C@@H]1CO1:

| bond | length (Å) |
| --- | --- |
| C1-Si2 | 1.869 |
| Si2-C3 | 1.870 |
| Si2-C4 | 1.868 |
| Si2-C5 | 1.859 |
| C5=C6 | 1.341 |
| C6-C7 | 1.481 |
| C7-C8 | 1.500 |
| C8-C9 | 1.498 |
| C9-C10 | 1.488 |
| C10-C11 | 1.462 |
| C11-O12 | 1.432 |
| C9-C7 | 1.515 |
| O12-C10 | 1.428 |

| angle | value (degrees) |
| --- | --- |
| C1-Si2-C3 | 108.9 |
| C1-Si2-C4 | 109.9 |
| C1-Si2-C5 | 109.2 |
| C3-Si2-C4 | 109.8 |
| C3-Si2-C5 | 109.4 |
| C4-Si2-C5 | 109.7 |
| Si2-C5-C6 | 124.2 |
| C5-C6-C7 | 126.6 |
| C6-C7-C8 | 122.3 |
| C6-C7-C9 | 119.4 |
| C8-C7-C9 | 59.6 |
| C7-C8-C9 | 60.7 |
| C8-C9-C10 | 120.0 |
| C8-C9-C7 | 59.7 |

COB(O)c1nonc1OCc1ncncc1C(F)(F)F:

| bond | length (Å) |
| --- | --- |
| C1-O2 | 1.426 |
| O2-B3 | 1.344 |
| B3-O4 | 1.358 |
| B3-C5 | 1.569 |
| C5:N6 | 1.306 |
| N6:O7 | 1.363 |
| O7:N8 | 1.378 |
| N8:C9 | 1.302 |
| C9-O10 | 1.330 |
| O10-C11 | 1.418 |
| C11-C12 | 1.513 |
| C12:N13 | 1.328 |
| N13:C14 | 1.333 |
| C14:N15 | 1.329 |
| N15:C16 | 1.334 |
| C16:C17 | 1.386 |
| C17-C18 | 1.499 |
| C18-F19 | 1.342 |
| C18-F20 | 1.337 |
| C18-F21 | 1.332 |
| C9:C5 | 1.429 |
| C17:C12 | 1.398 |

| angle | value (degrees) |
| --- | --- |
| C1-O2-B3 | 119.8 |
| O2-B3-O4 | 121.7 |
| O2-B3-C5 | 118.3 |
| O4-B3-C5 | 120.0 |
| B3-C5-N6 | 119.5 |
| B3-C5-C9 | 134.0 |
| N6-C5-C9 | 106.5 |
| C5-N6-O7 | 107.6 |
| N6-O7-N8 | 110.6 |
| O7-N8-C9 | 104.9 |
| N8-C9-O10 | 124.3 |
| N8-C9-C5 | 110.4 |
| O10-C9-C5 | 125.3 |
| C9-O10-C11 | 114.5 |